Bond dissociation enthalpy by substituent (calculated, gas phase, 298.15 K, from a machine-learned potential, ±1.8 kJ/mol):

substituent	molecule	product	bond dissociation enthalpy (kJ/mol)
methylsulfonyl	CS(=O)(=O)C1CCC1 (methylsulfonylcyclobutane)	CS(=O)(=O)C1[CH]CC1 + [H]	417.1
formyl	O=CC1CCC1 (formylcyclobutane)	O=CC1[CH]CC1 + [H]	417.8
4-aminophenyl	Nc1ccc(C2CCC2)cc1 ((4-aminophenyl)cyclobutane)	Nc1ccc(C2[CH]CC2)cc1 + [H]	418.3
phenyl	c1ccc(C2CCC2)cc1 (cyclobutylbenzene)	[CH]1CCC1c1ccccc1 + [H]	419.4
4-methoxyphenyl	COc1ccc(C2CCC2)cc1 ((4-methoxyphenyl)cyclobutane)	COc1ccc(C2[CH]CC2)cc1 + [H]	419.6
ethyl	CCC1CCC1 (ethylcyclobutane)	CCC1[CH]CC1 + [H]	419.7
isopropyl	CC(C)C1CCC1 (isopropylcyclobutane)	CC(C)C1[CH]CC1 + [H]	419.9
2-thienyl	c1csc(C2CCC2)c1 (2-cyclobutylthiophene)	[CH]1CCC1c1cccs1 + [H]	420.3
chloro	ClC1CCC1 (chlorocyclobutane)	ClC1[CH]CC1 + [H]	420.5
carbamoyl	NC(=O)C1CCC1 (carbamoylcyclobutane)	NC(=O)C1[CH]CC1 + [H]	420.6
carboxy	O=C(O)C1CCC1 (carboxycyclobutane)	O=C(O)C1[CH]CC1 + [H]	420.7
vinyl	C=CC1CCC1 (vinylcyclobutane)	C=CC1[CH]CC1 + [H]	420.9
acetamido	CC(=O)NC1CCC1 (acetamidocyclobutane)	CC(=O)NC1[CH]CC1 + [H]	421.2
amino	NC1CCC1 (aminocyclobutane)	NC1[CH]CC1 + [H]	421.6
cyanomethyl	N#CCC1CCC1 (cyanomethylcyclobutane)	N#CCC1[CH]CC1 + [H]	422.0
nitro	O=[N+]([O-])C1CCC1 (nitrocyclobutane)	O=[N+]([O-])C1[CH]CC1 + [H]	423.3
2-furyl	c1coc(C2CCC2)c1 (2-cyclobutylfuran)	[CH]1CCC1c1ccco1 + [H]	423.5
acetoxy	CC(=O)OC1CCC1 (acetoxycyclobutane)	CC(=O)OC1[CH]CC1 + [H]	424.1
ethynyl	C#CC1CCC1 (ethynylcyclobutane)	C#CC1[CH]CC1 + [H]	424.4
trifluoromethoxy	FC(F)(F)OC1CCC1 (trifluoromethoxycyclobutane)	FC(F)(F)OC1[CH]CC1 + [H]	425.1